## Geometry, computed (gas phase, Å, at the energy minimum)

38
C11H20N4O2Si
C -0.337 0.080 2.855
H -1.004 -0.767 2.700
C 0.642 0.247 -0.099
C -0.445 -0.294 -2.141
C -2.999 -1.135 -4.631
H 0.001 0.054 3.892
H 1.326 2.889 0.949
N 2.285 3.964 2.284
H -2.939 -1.254 -0.806
C 0.951 1.472 -2.012
C 2.229 1.549 2.148
H 3.273 3.788 2.115
C -2.413 -1.433 0.131
C 2.169 -1.482 1.938
H 1.603 -2.388 1.718
H -0.853 -2.643 -0.734
H -0.447 -1.963 0.828
H 2.179 4.106 3.280
C -0.938 -1.749 -0.120
H 2.470 1.465 3.214
Si 1.150 0.071 1.729
H 1.433 2.308 -2.502
H 3.184 1.504 1.601
O -1.303 -2.345 -3.039
N 1.519 2.806 1.938
H -2.903 -2.265 0.635
H -3.635 -1.811 -4.066
N 1.232 1.288 -0.726
H -2.520 -0.543 0.750
H 3.038 -1.463 1.280
O -2.154 -0.390 -3.745
H -3.592 -0.393 -5.154
C -1.334 -1.139 -3.011
C -0.229 -0.607 -0.796
H -2.395 -1.709 -5.328
N 0.133 0.738 -2.757
H 2.528 -1.557 2.966
H -0.904 1.001 2.716
SMILES: CCc1c(C(=O)OC)ncnc1[Si](C)(C)CNN

30
C12H14F2O2
F 0.367 -3.646 1.824
H 1.290 0.173 3.070
H 0.733 -2.377 -0.365
H -1.620 -2.452 -1.319
H -2.411 1.162 -0.449
F -0.979 -4.265 0.217
C -0.164 -2.065 0.169
C 0.146 3.373 -0.235
H 2.640 0.844 2.114
C -1.245 -1.583 -0.778
H -2.075 -1.183 -0.191
C -1.128 2.833 -0.076
H 1.601 0.796 -1.885
H 0.115 -0.934 -2.313
C -0.638 -3.224 1.021
O 2.299 -0.985 0.347
C 1.446 -0.570 1.083
C 1.605 0.524 2.090
H 0.370 4.359 0.148
H 2.116 3.047 -1.022
C 0.831 1.369 -1.385
O 0.169 -1.028 1.094
C 1.124 2.638 -0.892
C -0.763 -0.544 -1.795
C -0.439 0.817 -1.232
C -1.415 1.568 -0.572
H 0.962 1.357 1.805
H -1.494 -2.974 1.648
H -1.897 3.400 0.429
H -1.545 -0.430 -2.549
SMILES: CC(=O)O[C@H](CCc1ccccc1)C(F)F